Computed bond lengths and angles of OC[C@@H]1CC[C@@H](OC(F)(F)F)C[C@](/C=N\O)(Sc2ccco2)CC1 (gas phase, atoms numbered as in the SMILES, hydrogens last):

bond: length (Å)
O1-C2: 1.421
C2-C3: 1.518
C3-C4: 1.537
C4-C5: 1.530
C5-C6: 1.523
C6-O7: 1.458
O7-C8: 1.333
C8-F9: 1.345
C8-F10: 1.324
C8-F11: 1.336
C6-C12: 1.526
C12-C13: 1.537
C13-C14: 1.510
C14=N15: 1.277
N15-O16: 1.397
C13-S17: 1.855
S17-C18: 1.731
C18:C19: 1.363
C19:C20: 1.427
C20:C21: 1.358
C21:O22: 1.353
C13-C23: 1.535
C23-C24: 1.523
C24-C3: 1.533
O22:C18: 1.372

angle: value (degrees)
O1-C2-C3: 108.3
C2-C3-C4: 110.3
C2-C3-C24: 107.7
C4-C3-C24: 113.7
C3-C4-C5: 116.7
C4-C5-C6: 117.9
C5-C6-O7: 106.8
C5-C6-C12: 114.3
O7-C6-C12: 105.8
C6-O7-C8: 116.2
O7-C8-F9: 113.0
O7-C8-F10: 108.3
O7-C8-F11: 113.2
F9-C8-F10: 107.9